Computed heats of reaction (isolated molecules, 298.15 K, ±0.7 kcal/mol)

reaction                                                                             ΔH (kcal/mol)
CC1CCCC1C(N)=O + methyl formate (COC=O) -> COC(=O)C1CCCC1C(N)=O + methane (C)        -11.6
methanol (CO) + NCC1CCCC1C(=O)O -> COC(=O)C1CCCC1CN + water (O)                      -2.8
methanol (CO) + COC(=O)C1CCCC1C -> COC(=O)C1CCCC1CO + methane (C)                    -7.0
methanol (CO) + O=C(O)C1CCCC1F -> COC(=O)C1CCCC1F + water (O)                        -5.1
acetic acid (CC(=O)O) + COC(=O)C1CCCC1N -> COC(=O)C1CCCC1NC(C)=O + water (O)         -5.7
COC(=O)C1CCC(Cl)C1OC + hydrogen chloride (Cl) -> COC(=O)C1CCCC1OC + chlorine (ClCl)  30.4
CC(=O)OC1CCCC1C + methyl formate (COC=O) -> COC(=O)C1CCCC1OC(C)=O + methane (C)      -9.5
COC(=O)C1CCCC1O + CS(=O)(=O)O -> COC(=O)C1CCCC1OS(C)(=O)=O + water (O)               -3.7